## Conformers, calculated (isolated molecules, atoms numbered as in the SMILES, hydrogens last, machine-learned potential, ±0.004 eV)

### CS(=O)(=O)[C@@H]1[C@H](F)[C@@H](F)N[C@@]1(/C=N/O)C(F)(F)F

conformer: shape | relative energy (eV)
1: C1-S2-C5-C6 55°; N10-C11-C12-N13 -7°; C12-N13-O14-H27 -179°; N10-C11-C15-F16 180° | 0.000
2: C1-S2-C5-C6 -149°; N10-C11-C12-N13 7°; C12-N13-O14-H27 178°; N10-C11-C15-F16 -176° | 0.018
3: C1-S2-C5-C6 -42°; N10-C11-C12-N13 -4°; C12-N13-O14-H27 178°; N10-C11-C15-F16 60° | 0.084
4: C1-S2-C5-C6 -169°; N10-C11-C12-N13 131°; C12-N13-O14-H27 179°; N10-C11-C15-F16 178° | 0.092

### CS(=O)(=O)[C@@H]1[C@@H](Oc2cncc(Cl)n2)[C@@H](/C=N\O)CCC[C@@H]1F

1: C1-S2-C5-C6 57°; C5-C6-O7-C8 -116°; C6-O7-C8-C9 180°; C6-C15-C16-N17 -76°; C16-N17-O18-H33 179° | 0.000
2: C1-S2-C5-C6 -162°; C5-C6-O7-C8 -81°; C6-O7-C8-C9 -174°; C6-C15-C16-N17 -157°; C16-N17-O18-H33 177° | 0.105
3: C1-S2-C5-C6 -75°; C5-C6-O7-C8 -80°; C6-O7-C8-C9 -178°; C6-C15-C16-N17 -156°; C16-N17-O18-H33 176° | 0.149
4: C1-S2-C5-C6 -157°; C5-C6-O7-C8 -144°; C6-O7-C8-C9 171°; C6-C15-C16-N17 -162°; C16-N17-O18-H33 178° | 0.150
5: C1-S2-C5-C6 -90°; C5-C6-O7-C8 -149°; C6-O7-C8-C9 177°; C6-C15-C16-N17 -167°; C16-N17-O18-H33 178° | 0.161

### CS(=O)(=O)[C@@H]1[C@@H](NC(=O)N[C@@H]2C[C@H]3CCN[C@@H]3[C@H](S)N2)[C@@H]1C(=O)O

1: C1-S2-C5-C6 149°; C5-C6-N7-C8 139°; C6-N7-C8-O9 -15°; N7-C8-N10-C11 170°; C8-N10-C11-C12 -74°; N10 on C11 axial; C14 on C13 equatorial; N16 on C17 equatorial; S19 on C18 axial | 0.000
2: C1-S2-C5-C6 -75°; C5-C6-N7-C8 126°; C6-N7-C8-O9 -170°; N7-C8-N10-C11 176°; C8-N10-C11-C12 -76°; N10 on C11 axial; C14 on C13 equatorial; N16 on C17 equatorial; S19 on C18 axial | 0.139
3: C1-S2-C5-C6 149°; C5-C6-N7-C8 140°; C6-N7-C8-O9 -16°; N7-C8-N10-C11 172°; C8-N10-C11-C12 -72°; N10 on C11 axial; C14 on C13 equatorial; N16 on C17 equatorial; S19 on C18 axial | 0.146
4: C1-S2-C5-C6 -19°; C5-C6-N7-C8 -79°; C6-N7-C8-O9 -10°; N7-C8-N10-C11 173°; C8-N10-C11-C12 -97°; N10 on C11 axial; C14 on C13 equatorial; N16 on C17 equatorial; S19 on C18 axial | 0.147
5: C1-S2-C5-C6 51°; C5-C6-N7-C8 140°; C6-N7-C8-O9 -10°; N7-C8-N10-C11 -161°; C8-N10-C11-C12 -142°; N10 on C11 axial; C14 on C13 equatorial; N16 on C17 equatorial; S19 on C18 axial; hydrogen bond O24-H···O9 1.77 Å | 0.147